Conformers of CS(=O)(=O)[C@H](O)/C=C/C(=O)C1CCC1 (computed, gas phase, atoms numbered as in the SMILES, hydrogens last, machine-learned potential, ±0.1 kcal/mol)

| conformer | shape | ΔE (kcal/mol) |
| --- | --- | --- |
| 1 | C1-S2-C5-O6 66°; S2-C5-O6-H19 52°; S2-C5-C7-C8 121°; C7-C8-C9-O10 -180°; C8-C9-C11-C12 -177° | 0.00 |
| 2 | C1-S2-C5-O6 71°; S2-C5-O6-H19 49°; S2-C5-C7-C8 124°; C7-C8-C9-O10 10°; C8-C9-C11-C12 -172° | 0.18 |
| 3 | C1-S2-C5-O6 67°; S2-C5-O6-H19 52°; S2-C5-C7-C8 120°; C7-C8-C9-O10 175°; C8-C9-C11-C12 179° | 0.34 |
| 4 | C1-S2-C5-O6 70°; S2-C5-O6-H19 49°; S2-C5-C7-C8 124°; C7-C8-C9-O10 11°; C8-C9-C11-C12 -78° | 0.39 |
| 5 | C1-S2-C5-O6 -64°; S2-C5-O6-H19 -58°; S2-C5-C7-C8 128°; C7-C8-C9-O10 179°; C8-C9-C11-C12 79° | 1.23 |